Computed effects of one substituent (isolated molecules, 298.15 K, ±0.5 kcal/mol)

Bond dissociation enthalpy:

| substituent | molecule | product | bond dissociation enthalpy (kcal/mol) |
| --- | --- | --- | --- |
| dimethylamino | CCCC(N)CN(C)C | CCCC([NH])CN(C)C + [H] | 100.5 |
| fluoro | CCCC(N)CF | CCCC([NH])CF + [H] | 101.0 |
| H | CCCC(C)N | CCCC(C)[NH] + [H] | 100.8 |
| methylthio | CCCC(N)CSC | CCCC([NH])CSC + [H] | 100.2 |
| acetoxy | CCCC(N)COC(C)=O | CCCC([NH])COC(C)=O + [H] | 101.1 |

| substituent | molecule | product | bond dissociation enthalpy (kcal/mol) |
| --- | --- | --- | --- |
| ethyl | CCCC(C)CC1CC1 | CCC[CH]CC1CC1 + [CH3] | 87.9 |
| methoxycarbonyl | COC(=O)CC(C)CC1CC1 | COC(=O)C[CH]CC1CC1 + [CH3] | 89.0 |
| acetoxy | CC(=O)OCC(C)CC1CC1 | CC(=O)OC[CH]CC1CC1 + [CH3] | 89.7 |
| fluoro | CC(CF)CC1CC1 | [CH3] + FC[CH]CC1CC1 | 89.1 |
| carbamoyl | CC(CC(N)=O)CC1CC1 | [CH3] + NC(=O)C[CH]CC1CC1 | 89.1 |

Deprotonation enthalpy:

| substituent | molecule | product | deprotonation enthalpy (kcal/mol) |
| --- | --- | --- | --- |
| H | CC(CN)C1CC1 | CC(C[NH-])C1CC1 | 395.6 |
| 4-aminophenyl | NCC(Cc1ccc(N)cc1)C1CC1 | [NH-]CC(Cc1ccc(N)cc1)C1CC1 | 390.1 |
| phenoxy | NCC(COc1ccccc1)C1CC1 | [NH-]CC(COc1ccccc1)C1CC1 | 388.5 |
| cyanomethyl | N#CCCC(CN)C1CC1 | N#CCCC(C[NH-])C1CC1 | 383.2 |
| amino | NCC(CN)C1CC1 | [NH-]CC(CN)C1CC1 | 390.7 |